## Bonds broken and formed (computed, gas phase, 298.15 K, bond dissociation enthalpies in kJ/mol, ±3 kJ/mol)

COc1ccc(C(=O)C=CCO)cc1 + O → COc1ccc(C(=O)O)cc1 + C=CCO: ΔH -23.9 kJ/mol
  broken: C-C in COc1ccc(C(=O)C=CCO)cc1 401.9, O-H in O 496.4
  formed: C-O in COc1ccc(C(=O)O)cc1 457.1, C-H in C=CCO 465.1